Bond strengths, calculated (gas phase, 298.15 K, from a machine-learned potential, ±0.02 eV)

**CC(C)c1coc(C(C)(C)C)n1**

bond: radicals formed, bond dissociation enthalpy (eV)
C-C: C[C](C)c1nc(C(C)C)co1 + [CH3] (methyl radical), 3.244
C-C: [CH3] (methyl radical) + C[CH]c1coc(C(C)(C)C)n1, 3.372
C-H: C[C](C)c1coc(C(C)(C)C)n1 + [H] (hydrogen atom), 3.738
C-H: [CH2]C(C)c1coc(C(C)(C)C)n1 + [H] (hydrogen atom), 4.439
C-H: [CH2]C(C)(C)c1nc(C(C)C)co1 + [H] (hydrogen atom), 4.456
C-C: C[CH]C (isopropyl radical) + CC(C)(C)c1n[c]co1, 4.743
C-C: CC(C)c1co[c]n1 + C[C](C)C (tert-butyl radical), 4.750
C-H: CC(C)c1[c]oc(C(C)(C)C)n1 + [H] (hydrogen atom), 5.234

**CSN1CCOC(C#N)C1**

C-S: [CH3] (methyl radical) + N#CC1CN([S])CCO1, 2.583
N-S: C[S] + N#CC1C[N]CCO1, 2.708
C-H: CSN1CCO[C](C#N)C1 + [H] (hydrogen atom), 3.864
C-H: CSN1[CH]C(C#N)OCC1 + [H] (hydrogen atom), 4.049
C-H: CSN1[CH]COC(C#N)C1 + [H] (hydrogen atom), 4.082
C-H: [CH2]SN1CCOC(C#N)C1 + [H] (hydrogen atom), 4.095
C-H: CSN1C[CH]OC(C#N)C1 + [H] (hydrogen atom), 4.290
C-C: CSN1C[CH]OCC1 + [C]#N, 4.972